Geometry and vibrations, calculated (gas phase, Å, at the energy minimum)

N#C[C@@](N)(S)CC(N)=O, C4H7N3OS:

16
N#C[C@@](N)(S)CC(N)=O
H -0.1355 -2.7246 0.6504
C -0.3647 -0.9993 -0.3897
S 1.0260 -1.2408 -1.6014
C -0.5728 0.4892 -0.0853
H -1.4248 0.5775 0.5923
H 1.9559 -0.8102 -0.7393
H -0.0589 3.0005 0.0079
C 0.6238 1.1397 0.5818
H -0.8125 1.0145 -1.0083
H 1.3850 2.9840 0.9645
N -2.4841 -1.8211 -1.7117
O 1.4967 0.5084 1.1549
H 0.5455 -1.3981 1.3498
N -0.2623 -1.7398 0.8418
C -1.5518 -1.4693 -1.1259
N 0.6346 2.4893 0.5181

Vibrational wavenumbers, cm⁻¹: 35, 116, 122, 164, 231, 232, 294, 324, 342, 351, 403, 425, 482, 509, 583, 611, 631, 699, 845, 873, 891, 927, 1019, 1041, 1098, 1204, 1275, 1281, 1368, 1442, 1455, 1634, 1652, 1756, 2294, 2699, 3054, 3117, 3495, 3591, 3609, 3750
Zero-point energy: 310.6 kJ/mol
Entropy at 298.15 K (vibrations below 60 cm^-1 counted as 60): 411.1 J/(mol K)
Rotational constants (GHz): 2.158, 0.956, 0.865

C=C(c1cnc2snc(NO)c2c1C(F)F)[Si](C)(C)C, C12H15F2N3OSSi:

35
C=C(c1cnc2snc(NO)c2c1C(F)F)[Si](C)(C)C
C -1.7152 -2.7096 -1.1829
C 0.6447 -0.7778 -1.2513
O 0.1439 4.7452 3.2108
H -1.5629 0.0973 -2.4530
H 1.1679 -3.8554 -2.2757
N -2.0659 1.7954 -1.4284
C 0.2270 1.2871 0.1619
C 1.7247 -0.6734 -2.0382
C 0.0467 -2.3441 1.2780
C -1.2834 0.7525 -1.6367
C -0.5837 2.4130 0.4112
H -1.7648 -2.7470 -2.2719
Si 0.0313 -2.4309 -0.5876
C 1.1589 -3.7882 -1.1873
F 1.1066 0.9352 2.3148
N -1.5160 4.3743 1.2770
C -1.7016 2.5931 -0.4189
S -2.5622 4.0152 0.0339
F 2.3851 1.9270 0.8439
C -0.1233 0.4460 -0.8873
H -2.3861 -1.9205 -0.8405
C 1.4391 0.9697 0.9859
N 0.4535 3.7205 2.2909
H 2.2933 -1.5459 -2.3332
H -0.7185 5.0724 2.9032
H 0.7151 2.8988 2.8169
C -0.5462 3.5008 1.3685
H 0.8214 -4.7504 -0.7989
H -0.3675 -3.2613 1.7002
H 2.0696 0.2849 -2.4112
H -2.0976 -3.6568 -0.7988
H 2.1840 -3.6366 -0.8473
H -0.5544 -1.5119 1.6479
H 1.0578 -2.2292 1.6719
H 1.8787 0.0106 0.7322

Vibrational wavenumbers, cm⁻¹: 23, 30, 41, 65, 80, 108, 120, 129, 147, 163, 170, 179, 184, 187, 191, 202, 214, 216, 239, 255, 273, 301, 315, 350, 379, 401, 430, 470, 528, 552, 567, 581, 587, 626, 637, 656, 672, 679, 703, 705, 722, 736, 751, 768, 777, 780, 815, 864, 867, 874, 896, 958, 965, 976, 1008, 1050, 1073, 1124, 1148, 1204, 1219, 1278, 1290, 1291, 1298, 1303, 1346, 1367, 1385, 1421, 1445, 1449, 1458, 1460, 1462, 1470, 1471, 1478, 1497, 1533, 1562, 1596, 1614, 1644, 3026, 3027, 3030, 3108, 3109, 3110, 3112, 3114, 3117, 3120, 3153, 3171, 3211, 3571, 3624
Zero-point energy: 679.8 kJ/mol
Entropy at 298.15 K (vibrations below 60 cm^-1 counted as 60): 637.4 J/(mol K)
Rotational constants (GHz): 0.500, 0.192, 0.160

C#CS[C@@H]1CNCO[C@@H]1C(N)=O, C7H10N2O2S:

22
C#CS[C@@H]1CNCO[C@@H]1C(N)=O
N 0.7261 0.0937 -3.0206
H -0.3813 -0.0777 2.4528
H -0.6831 1.7238 -0.7816
H -2.7140 0.6988 -0.2663
H -1.1889 1.2634 1.6398
H -0.0325 -0.5610 -3.0620
C 2.6744 -1.1620 2.8758
O -1.1707 -0.2222 -1.2647
H 3.1947 -1.1622 3.8011
H -1.4659 -1.5777 1.0384
C -0.7528 0.2711 1.4915
H -2.9254 -1.0272 -0.6722
S 1.2985 -1.1906 0.3308
C 2.0966 -1.1579 1.8128
C 0.3900 0.3929 0.4837
H 1.4273 0.1236 -3.7368
N -1.8030 -0.6232 1.0224
C -0.2081 0.7382 -0.8787
O 1.7668 1.6924 -1.7849
C -2.2309 -0.2829 -0.2969
C 0.8687 0.8886 -1.9436
H 1.1135 1.1582 0.7592

Vibrational wavenumbers, cm⁻¹: 36, 61, 94, 110, 137, 181, 227, 289, 296, 346, 347, 377, 414, 467, 510, 550, 553, 571, 622, 642, 689, 721, 732, 777, 825, 902, 937, 968, 980, 1015, 1044, 1097, 1124, 1160, 1195, 1240, 1270, 1285, 1323, 1350, 1357, 1378, 1415, 1421, 1488, 1508, 1513, 1612, 1774, 2100, 2991, 3022, 3031, 3106, 3115, 3149, 3460, 3529, 3603, 3746
Zero-point energy: 453.3 kJ/mol
Entropy at 298.15 K (vibrations below 60 cm^-1 counted as 60): 455.2 J/(mol K)
Rotational constants (GHz): 1.067, 0.748, 0.525

C=C[C@@H](N/C=C/CC#N)c1ccccc1, C13H14N2:

29
C=C[C@@H](N/C=C/CC#N)c1ccccc1
H -0.0571 -2.3202 1.9247
C -0.7742 -4.1608 0.1132
H -2.3399 4.0674 0.4341
C 1.0148 3.6852 0.7086
H 2.9434 -0.8721 -2.0983
C 1.1176 2.3525 0.3283
H -0.8874 -0.1498 -0.7860
C -2.1554 -4.4336 -0.3032
N 0.3487 -0.6088 0.8329
H 1.9055 4.2402 0.9675
C 1.1229 -0.0552 -1.4418
H 2.0854 1.8711 0.2812
H -2.1566 1.6926 -0.2215
H -0.3078 5.3457 1.0357
C -0.0247 1.6260 -0.0085
C -0.0550 -1.9278 0.9144
C 2.2367 -0.7652 -1.2883
H 0.9080 0.4288 -2.3881
H -0.3760 -2.3681 -1.1276
C -0.2295 4.3072 0.7470
H -0.1257 -4.8380 -0.4452
H -0.6816 -4.4227 1.1673
C 0.0820 0.1615 -0.3732
N -3.2429 -4.6323 -0.6422
H 0.2216 -0.0853 1.6816
C -1.3708 3.5898 0.4089
C -0.3900 -2.7256 -0.1078
H 2.4554 -1.2556 -0.3501
C -1.2673 2.2531 0.0364

Vibrational wavenumbers, cm⁻¹: 24, 30, 54, 72, 93, 102, 150, 222, 229, 246, 274, 329, 349, 358, 381, 410, 459, 506, 528, 569, 610, 629, 693, 707, 717, 778, 795, 863, 889, 907, 929, 934, 942, 949, 965, 992, 1009, 1015, 1020, 1023, 1050, 1100, 1105, 1139, 1174, 1199, 1218, 1226, 1249, 1289, 1313, 1318, 1342, 1344, 1366, 1371, 1384, 1439, 1471, 1487, 1508, 1532, 1634, 1653, 1693, 1725, 2293, 2973, 3047, 3097, 3149, 3162, 3165, 3175, 3181, 3190, 3197, 3199, 3209, 3247, 3622
Zero-point energy: 628.0 kJ/mol
Entropy at 298.15 K (vibrations below 60 cm^-1 counted as 60): 507.1 J/(mol K)
Rotational constants (GHz): 1.221, 0.268, 0.238

C#CCC(=O)Nc1c[nH]c(C(F)(F)OC(F)(F)F)n1, C9H6F5N3O2:

25
C#CCC(=O)Nc1c[nH]c(C(F)(F)OC(F)(F)F)n1
N -0.4930 1.0800 1.3959
C -0.8252 2.2959 1.8919
H -0.7062 2.9431 3.8976
O -0.6975 3.3326 1.2681
F 1.6276 -0.8875 -3.5468
H -1.7387 -1.0510 4.8709
N 0.8158 1.0212 -1.8906
C 0.0324 0.8800 0.1263
F -0.5089 -4.1441 -3.2920
C 0.6157 -3.5853 -2.8938
H -2.3335 2.8311 3.2684
H 0.2169 2.8536 -0.9096
C 0.7950 -0.2643 -1.4799
C -1.3764 2.3125 3.3136
C 0.3222 1.7888 -0.8618
O 0.2944 -2.3244 -2.4666
F 1.4753 -3.5767 -3.9017
C -1.6366 -0.0906 4.4293
C 1.2923 -1.3815 -2.3333
N 0.3287 -0.3945 -0.2617
H 1.1272 1.3467 -2.7879
F 2.4039 -1.9385 -1.8304
C -1.5303 1.0093 3.9484
F 1.1280 -4.3156 -1.9181
H -0.6294 0.2587 1.9637

Vibrational wavenumbers, cm⁻¹: 14, 36, 39, 47, 67, 86, 94, 106, 145, 184, 188, 272, 298, 312, 327, 358, 362, 374, 423, 467, 518, 534, 550, 557, 581, 593, 631, 638, 651, 653, 670, 676, 688, 748, 778, 821, 839, 899, 950, 950, 990, 1006, 1034, 1101, 1139, 1159, 1193, 1234, 1245, 1261, 1269, 1285, 1310, 1318, 1349, 1408, 1457, 1515, 1549, 1606, 1629, 1747, 2179, 3070, 3112, 3324, 3459, 3604, 3672
Zero-point energy: 414.8 kJ/mol
Entropy at 298.15 K (vibrations below 60 cm^-1 counted as 60): 566.2 J/(mol K)
Rotational constants (GHz): 0.762, 0.161, 0.142

N#CC/N=C\C=C/N, C5H7N3:

15
N#CC/N=C\C=C/N
C 0.7544 -0.5701 -0.0028
H 1.6311 -0.6388 -0.6441
H -0.5857 -0.6963 2.2616
H -0.3476 2.5571 -0.8750
C -1.8727 -1.6353 0.9155
C -0.0150 0.6503 -0.0653
H 1.8566 0.9564 -1.9922
N -2.8776 -1.6622 0.3443
C 0.2848 1.6798 -0.8906
H 1.2795 2.4651 -2.4764
H -0.8935 0.7661 0.5496
H -0.5312 -2.4570 2.2745
N 0.5567 -1.6141 0.7185
N 1.3483 1.7850 -1.7439
C -0.5881 -1.5861 1.6263

Vibrational wavenumbers, cm⁻¹: 34, 76, 163, 190, 261, 269, 350, 399, 434, 515, 571, 624, 683, 771, 897, 962, 987, 994, 1017, 1071, 1113, 1232, 1257, 1328, 1352, 1395, 1475, 1499, 1645, 1666, 1701, 2292, 3034, 3103, 3116, 3190, 3223, 3612, 3726
Zero-point energy: 312.4 kJ/mol
Entropy at 298.15 K (vibrations below 60 cm^-1 counted as 60): 381.0 J/(mol K)
Rotational constants (GHz): 4.214, 1.097, 0.935